Conformers, calculated (isolated molecules, atoms numbered as in the SMILES, hydrogens last, ±0.004 eV)

Clc1cccc(/N=C/[C@]2(Cl)CO2)c1:

conformer: shape, ΔE (eV)
1: C5-C6-N7-C8 138°; N7-C8-C9-Cl10 136°, 0.000
2: C5-C6-N7-C8 -45°; N7-C8-C9-Cl10 135°, 0.000
3: C5-C6-N7-C8 45°; N7-C8-C9-Cl10 135°, 0.002

Clc1cccc(/N=C\[C@]2(Cl)CO2)c1:

1: C5-C6-N7-C8 128°; N7-C8-C9-Cl10 110°, 0.000
2: C5-C6-N7-C8 -127°; N7-C8-C9-Cl10 -114°, 0.071